**Isomers of C15H18O3 (calculated, isolated molecules, 298.15 K, ±0.012 eV)**

{"isomer": "O=C(O[C@]12CCC[C@H]1COCC2)c1ccccc1", "relative_enthalpy_ev": 0.000}
{"isomer": "O=C(O[C@]12CCC[C@@H]1COCC2)c1ccccc1", "relative_enthalpy_ev": 0.059}